## Reaction thermochemistry, computed (gas phase, 298.15 K, machine-learned potential, ±3 kJ/mol)

| reaction | type | ΔH (kJ/mol) |
| --- | --- | --- |
| COC(=O)CC(Cl)C(=O)O + chlorine (ClCl) → COC(=O)CC(Cl)(Cl)C(=O)O + hydrogen chloride (Cl) | chlorination of a saturated carbon | -98.3 |
| COC(=O)CC(Cl)C(=O)O + methane (C) → CC(Cl)C(=O)O + methyl acetate (COC(C)=O) | exchange of groups with methane | 4.8 |
| N#CC[SiH2]CC(N)=O + methane (C) → hydrogen cyanide (C#N) + CC[SiH2]CC(N)=O | exchange of groups with methane | 56.3 |
| N#CC[SiH2]CC(N)=O + methane (C) → CC[SiH2]CC#N + formamide (NC=O) | exchange of groups with methane | 52.2 |
| CC(=O)C1CCN=N1 + hydrogen cyanide (C#N) → CC(O)(C#N)C1CCN=N1 | addition of hydrogen cyanide to the carbonyl group | -52.5 |
| CC(=O)C1CCN=N1 + chlorine (ClCl) → O=C(CCl)C1CCN=N1 + hydrogen chloride (Cl) | chlorination of a saturated carbon | -101.4 |
| C=CC(C)NC=CCO + hydrogen bromide (Br) → CC(Br)C(C)NC=CCO | addition of hydrogen bromide to the C=C bond | -81.7 |
| C=CC(C)NC=CCO + hydrogen ([H][H]) → C=CC(C)NCCCO | hydrogenation of the C=C bond | -107.2 |